## Electron affinities of radicals (calculated, gas phase, 298.15 K, from a machine-learned potential, ±0.02 eV)

{"radical": "CO[CH]C(=O)c1cccc(Br)c1", "anion": "CO[CH-]C(=O)c1cccc(Br)c1", "electron_affinity_ev": 1.964}
{"radical": "[O]CCn1cc2ccccc2n1", "anion": "[O-]CCn1cc2ccccc2n1", "electron_affinity_ev": 2.615}
{"radical": "[C]#CCC1CCN1", "anion": "[C-]#CCC1CCN1", "electron_affinity_ev": 3.082}
{"radical": "C#CCC1CC[N]1", "anion": "C#CCC1CC[N-]1", "electron_affinity_ev": 0.896}
{"radical": "CC(=O)[N]CC(=O)F", "anion": "CC(=O)[N-]CC(=O)F", "electron_affinity_ev": 3.198}
{"radical": "CP(C)[N]C(=O)NF", "anion": "CP(C)[N-]C(=O)NF", "electron_affinity_ev": 2.719}
{"radical": "CP(C)NC(=O)[N]F", "anion": "CP(C)NC(=O)[N-]F", "electron_affinity_ev": 2.965}